# Calculated bonds broken and formed (isolated molecules, 298.15 K, bond dissociation enthalpies in kcal/mol, from a machine-learned potential, ±0.6 kcal/mol)

O=C(c1cnccc1C#CC1CCCC1)c1cnoc1C(=O)O + ClCl → Cl + O=C(O)c1oncc1C(=O)c1c(C#CC2CCCC2)ccnc1Cl
Broken: H-C in O=C(c1cnccc1C#CC1CCCC1)c1cnoc1C(=O)O 108.4, Cl-Cl in ClCl 57.8
Formed: H-Cl in Cl 103.0, C-Cl in O=C(O)c1oncc1C(=O)c1c(C#CC2CCCC2)ccnc1Cl 91.0
ΔH = 166.2 - 194.0 = -27.8 kcal/mol

Sc1cncc(C2CC2)c1 + N → Nc1cncc(C2CC2)c1 + S
Broken: C-S in Sc1cncc(C2CC2)c1 87.8, N-H in N 107.2
Formed: C-N in Nc1cncc(C2CC2)c1 103.9, S-H in S 90.9
ΔH = 195.0 - 194.8 = 0.2 kcal/mol

CC(=O)CCN(C=O)C[Si](C)(C)C + Cl → O=CCl + CC(=O)CCNC[Si](C)(C)C
Broken: C-N in CC(=O)CCN(C=O)C[Si](C)(C)C 89.4, Cl-H in Cl 103.0
Formed: C-Cl in O=CCl 82.9, N-H in CC(=O)CCNC[Si](C)(C)C 90.1
ΔH = 192.4 - 173.0 = 19.4 kcal/mol

COC(=O)C1CC(OC(C)=O)OC1=O + [H][H] → COC(=O)C1CCOC1=O + CC(=O)O
Broken: C-O in COC(=O)C1CC(OC(C)=O)OC1=O 91.7, H-H in [H][H] 104.1
Formed: C-H in COC(=O)C1CCOC1=O 97.5, O-H in CC(=O)O 109.3
ΔH = 195.8 - 206.8 = -11.0 kcal/mol